## Enthalpies of homolysis (calculated, gas phase, 298.15 K, ±0.019 eV)

### C=C(C)CCC=O

| bond | radicals formed | enthalpy of homolysis (eV) |
| --- | --- | --- |
| C-C | C=[C]CCC=O + [CH3] (methyl radical) | 4.311 |
| C-C | C=[C]C + [CH2]CC=O | 4.258 |
| C-C | [CH2]C(=C)C + [CH2]C=O | 3.022 |
| C-C | [CH2]CC(=C)C + [CH]=O (formyl radical) | 3.639 |
| C-H | [CH]=C(C)CCC=O + [H] (hydrogen atom) | 4.832 |
| C-H | [CH2]C(=C)CCC=O + [H] (hydrogen atom) | 3.842 |
| C-H | C=C(C)[CH]CC=O + [H] (hydrogen atom) | 3.787 |
| C-H | C=C(C)C[CH]C=O + [H] (hydrogen atom) | 3.927 |
| C-H | C=C(C)CC[C]=O + [H] (hydrogen atom) | 3.877 |

### C=C(C)CCCC

| bond | radicals formed | enthalpy of homolysis (eV) |
| --- | --- | --- |
| C-C | C=[C]CCCC + [CH3] (methyl radical) | 4.291 |
| C-C | C=[C]C + [CH2]CCC | 4.253 |
| C-C | [CH2]C(=C)C + [CH2]CC | 3.288 |
| C-C | [CH2]CC(=C)C + [CH2]C (ethyl radical) | 3.842 |
| C-C | [CH2]CCC(=C)C + [CH3] (methyl radical) | 3.871 |
| C-H | [CH]=C(C)CCCC + [H] (hydrogen atom) | 4.854 |
| C-H | [CH2]C(=C)CCCC + [H] (hydrogen atom) | 3.839 |
| C-H | C=C(C)[CH]CCC + [H] (hydrogen atom) | 3.765 |
| C-H | C=C(C)C[CH]CC + [H] (hydrogen atom) | 4.286 |
| C-H | C=C(C)CC[CH]C + [H] (hydrogen atom) | 4.273 |
| C-H | [CH2]CCCC(=C)C + [H] (hydrogen atom) | 4.392 |

### C=C(C)CCCN

| bond | radicals formed | enthalpy of homolysis (eV) |
| --- | --- | --- |
| C-C | C=[C]CCCN + [CH3] (methyl radical) | 4.289 |
| C-C | C=[C]C + [CH2]CCN | 4.265 |
| C-C | [CH2]C(=C)C + [CH2]CN | 3.311 |
| C-C | [CH2]CC(=C)C + [CH2]N | 3.566 |
| C-N | [CH2]CCC(=C)C + [NH2] (amino radical) | 3.709 |
| C-H | [CH]=C(C)CCCN + [H] (hydrogen atom) | 4.850 |
| C-H | [CH2]C(=C)CCCN + [H] (hydrogen atom) | 3.832 |
| C-H | C=C(C)[CH]CCN + [H] (hydrogen atom) | 3.771 |
| C-H | C=C(C)C[CH]CN + [H] (hydrogen atom) | 4.298 |
| C-H | C=C(C)CC[CH]N + [H] (hydrogen atom) | 3.994 |
| N-H | C=C(C)CCC[NH] + [H] (hydrogen atom) | 4.310 |